# Bond strengths, calculated (isolated molecules, 298.15 K, ±2 kJ/mol)

## CSc1cnc(N)nc1

bond: radicals formed; bond dissociation enthalpy (kJ/mol)
- C-S: [CH3] + Nc1ncc([S])cn1; 268.9
- C-S: C[S] + Nc1nc[c]cn1; 371.2
- C-H: [CH2]Sc1cnc(N)nc1 + [H]; 396.0
- N-H: CSc1cnc([NH])nc1 + [H]; 423.7
- C-H: CSc1[c]nc(N)nc1 + [H]; 447.8
- C-N: CSc1cn[c]nc1 + [NH2]; 469.2

## NCc1ccc2nc(C3CC3)[nH]c2c1

- C-N: [NH2] + [CH2]c1ccc2nc(C3CC3)[nH]c2c1; 303.7
- C-H: N[CH]c1ccc2nc(C3CC3)[nH]c2c1 + [H]; 339.5
- N-H: NCc1ccc2c(c1)[N]C(C1CC1)=N2 + [H]; 398.8
- C-C: [CH2]N + [c]1ccc2nc(C3CC3)[nH]c2c1; 399.4
- C-H: NCc1ccc2nc([C]3CC3)[nH]c2c1 + [H]; 418.9
- N-H: [NH]Cc1ccc2nc(C3CC3)[nH]c2c1 + [H]; 420.1
- C-H: NCc1ccc2nc(C3[CH]C3)[nH]c2c1 + [H]; 459.6
- C-H: NCc1[c]cc2nc(C3CC3)[nH]c2c1 + [H]; 471.6
- C-H: NCc1[c]c2[nH]c(C3CC3)nc2cc1 + [H]; 473.5
- C-H: NCc1c[c]c2nc(C3CC3)[nH]c2c1 + [H]; 477.9
- C-C: NCc1ccc2n[c][nH]c2c1 + [CH]1CC1; 499.3

## O=CCC(=O)OCBr

- C-Br: [CH2]OC(=O)CC=O + [Br]; 284.5
- C-C: [CH]=O + [CH2]C(=O)OCBr; 322.8
- C-C: [CH2]C=O + O=[C]OCBr; 356.7
- C-O: [O]C(=O)CC=O + [CH2]Br; 367.8
- C-H: O=[C]CC(=O)OCBr + [H]; 376.4
- C-H: O=C[CH]C(=O)OCBr + [H]; 397.4
- C-O: O=[C]CC=O + [O]CBr; 403.0
- C-H: O=CCC(=O)O[CH]Br + [H]; 418.9

## C=COC(C=C)CN

- C-O: C=C[O] + C=C[CH]CN; 223.7
- C-C: C=C[CH]OC=C + [CH2]N; 281.9
- C-H: C=CO[C](C=C)CN + [H]; 355.4
- C-N: [CH2]C(C=C)OC=C + [NH2]; 367.7
- C-H: C=COC([CH]N)C=C + [H]; 387.2
- C-C: C=CO[CH]CN + [CH]=C; 411.1
- C-O: [CH]=C + C=CC([O])CN; 420.0
- N-H: C=COC(C=C)C[NH] + [H]; 422.2
- C-H: C=[C]C(CN)OC=C + [H]; 454.4
- C-H: C=[C]OC(C=C)CN + [H]; 457.0
- C-H: [CH]=CC(CN)OC=C + [H]; 467.2
- C-H: [CH]=COC(C=C)CN + [H]; 476.4